**Enthalpies of homolysis (calculated, gas phase, 298.15 K, machine-learned potential, ±0.5 kcal/mol)**

N#Cc1cnc(C2CC2)cn1

{"bond": "C-C", "radicals_formed": "[C]#N + [c]1cnc(C2CC2)cn1", "enthalpy_of_homolysis_kcal_per_mol": 126.3}
{"bond": "C-C", "radicals_formed": "N#Cc1cn[c]cn1 + [CH]1CC1", "enthalpy_of_homolysis_kcal_per_mol": 113.3}
{"bond": "C-H", "radicals_formed": "N#Cc1cnc(C2[CH]C2)cn1 + [H]", "enthalpy_of_homolysis_kcal_per_mol": 110.8}
{"bond": "C-H", "radicals_formed": "N#Cc1[c]nc(C2CC2)cn1 + [H]", "enthalpy_of_homolysis_kcal_per_mol": 108.3}
{"bond": "C-H", "radicals_formed": "N#Cc1cnc(C2CC2)[c]n1 + [H]", "enthalpy_of_homolysis_kcal_per_mol": 107.8}
{"bond": "C-H", "radicals_formed": "N#Cc1cnc([C]2CC2)cn1 + [H]", "enthalpy_of_homolysis_kcal_per_mol": 100.0}

CN(C)C(=O)Cc1ccc([N+](=O)[O-])cc1

{"bond": "C-H", "radicals_formed": "CN(C)C(=O)Cc1c[c]c([N+](=O)[O-])cc1 + [H]", "enthalpy_of_homolysis_kcal_per_mol": 115.5}
{"bond": "C-H", "radicals_formed": "CN(C)C(=O)Cc1[c]cc([N+](=O)[O-])cc1 + [H]", "enthalpy_of_homolysis_kcal_per_mol": 113.2}
{"bond": "C-C", "radicals_formed": "[CH2]C(=O)N(C)C + O=[N+]([O-])c1cc[c]cc1", "enthalpy_of_homolysis_kcal_per_mol": 100.7}
{"bond": "C-H", "radicals_formed": "[CH2]N(C)C(=O)Cc1ccc([N+](=O)[O-])cc1 + [H]", "enthalpy_of_homolysis_kcal_per_mol": 92.5}
{"bond": "C-N", "radicals_formed": "C[N]C + O=[C]Cc1ccc([N+](=O)[O-])cc1", "enthalpy_of_homolysis_kcal_per_mol": 91.5}
{"bond": "C-N", "radicals_formed": "[CH3] + C[N]C(=O)Cc1ccc([N+](=O)[O-])cc1", "enthalpy_of_homolysis_kcal_per_mol": 88.7}
{"bond": "C-H", "radicals_formed": "CN(C)C(=O)[CH]c1ccc([N+](=O)[O-])cc1 + [H]", "enthalpy_of_homolysis_kcal_per_mol": 86.3}
{"bond": "C-N", "radicals_formed": "CN(C)C(=O)Cc1cc[c]cc1 + O=[N+][O-]", "enthalpy_of_homolysis_kcal_per_mol": 73.9}
{"bond": "C-C", "radicals_formed": "CN(C)[C]=O + [CH2]c1ccc([N+](=O)[O-])cc1", "enthalpy_of_homolysis_kcal_per_mol": 72.1}

Nc1cccc(NCF)c1

{"bond": "C-H", "radicals_formed": "Nc1[c]ccc(NCF)c1 + [H]", "enthalpy_of_homolysis_kcal_per_mol": 114.2}
{"bond": "C-H", "radicals_formed": "Nc1cc[c]c(NCF)c1 + [H]", "enthalpy_of_homolysis_kcal_per_mol": 114.1}
{"bond": "C-H", "radicals_formed": "Nc1[c]c(NCF)ccc1 + [H]", "enthalpy_of_homolysis_kcal_per_mol": 113.6}
{"bond": "C-H", "radicals_formed": "Nc1c[c]cc(NCF)c1 + [H]", "enthalpy_of_homolysis_kcal_per_mol": 112.5}
{"bond": "C-F", "radicals_formed": "[CH2]Nc1cccc(N)c1 + [F]", "enthalpy_of_homolysis_kcal_per_mol": 109.4}
{"bond": "C-N", "radicals_formed": "[NH2] + FCNc1c[c]ccc1", "enthalpy_of_homolysis_kcal_per_mol": 104.4}
{"bond": "C-N", "radicals_formed": "Nc1c[c]ccc1 + [NH]CF", "enthalpy_of_homolysis_kcal_per_mol": 102.1}
{"bond": "C-H", "radicals_formed": "Nc1cccc(N[CH]F)c1 + [H]", "enthalpy_of_homolysis_kcal_per_mol": 98.6}
{"bond": "N-H", "radicals_formed": "Nc1cccc([N]CF)c1 + [H]", "enthalpy_of_homolysis_kcal_per_mol": 91.9}
{"bond": "N-H", "radicals_formed": "[NH]c1cccc(NCF)c1 + [H]", "enthalpy_of_homolysis_kcal_per_mol": 91.3}
{"bond": "C-N", "radicals_formed": "[NH]c1cccc(N)c1 + [CH2]F", "enthalpy_of_homolysis_kcal_per_mol": 80.7}

c1ccc(-c2cc(C3CC3)n[nH]2)cc1

{"bond": "C-C", "radicals_formed": "[c]1ccccc1 + [c]1cc(C2CC2)n[nH]1", "enthalpy_of_homolysis_kcal_per_mol": 125.5}
{"bond": "C-H", "radicals_formed": "[c]1c(C2CC2)n[nH]c1-c1ccccc1 + [H]", "enthalpy_of_homolysis_kcal_per_mol": 120.1}
{"bond": "C-C", "radicals_formed": "[c]1cc(-c2ccccc2)[nH]n1 + [CH]1CC1", "enthalpy_of_homolysis_kcal_per_mol": 118.6}
{"bond": "C-H", "radicals_formed": "[c]1ccc(-c2cc(C3CC3)n[nH]2)cc1 + [H]", "enthalpy_of_homolysis_kcal_per_mol": 113.1}
{"bond": "C-H", "radicals_formed": "[c]1cccc(-c2cc(C3CC3)n[nH]2)c1 + [H]", "enthalpy_of_homolysis_kcal_per_mol": 112.8}
{"bond": "C-H", "radicals_formed": "[c]1ccccc1-c1cc(C2CC2)n[nH]1 + [H]", "enthalpy_of_homolysis_kcal_per_mol": 111.8}
{"bond": "C-H", "radicals_formed": "[CH]1CC1c1cc(-c2ccccc2)[nH]n1 + [H]", "enthalpy_of_homolysis_kcal_per_mol": 109.5}
{"bond": "C-H", "radicals_formed": "c1ccc(-c2cc([C]3CC3)n[nH]2)cc1 + [H]", "enthalpy_of_homolysis_kcal_per_mol": 101.2}
{"bond": "N-H", "radicals_formed": "C1=C(c2ccccc2)[N]N=C1C1CC1 + [H]", "enthalpy_of_homolysis_kcal_per_mol": 96.2}

C=C(C#N)COC=CO

{"bond": "C-C", "radicals_formed": "C=[C]COC=CO + [C]#N", "enthalpy_of_homolysis_kcal_per_mol": 129.2}
{"bond": "C-H", "radicals_formed": "[CH]=C(C#N)COC=CO + [H]", "enthalpy_of_homolysis_kcal_per_mol": 113.5}
{"bond": "C-H", "radicals_formed": "C=C(C#N)COC=[C]O + [H]", "enthalpy_of_homolysis_kcal_per_mol": 111.3}
{"bond": "C-H", "radicals_formed": "C=C(C#N)CO[C]=CO + [H]", "enthalpy_of_homolysis_kcal_per_mol": 111.1}
{"bond": "C-O", "radicals_formed": "[CH]=COCC(=C)C#N + [OH]", "enthalpy_of_homolysis_kcal_per_mol": 108.6}
{"bond": "C-O", "radicals_formed": "C=C(C#N)C[O] + [CH]=CO", "enthalpy_of_homolysis_kcal_per_mol": 99.3}
{"bond": "C-C", "radicals_formed": "C=[C]C#N + [CH2]OC=CO", "enthalpy_of_homolysis_kcal_per_mol": 93.4}
{"bond": "C-H", "radicals_formed": "C=C(C#N)[CH]OC=CO + [H]", "enthalpy_of_homolysis_kcal_per_mol": 82.3}
{"bond": "O-H", "radicals_formed": "C=C(C#N)COC=C[O] + [H]", "enthalpy_of_homolysis_kcal_per_mol": 78.9}
{"bond": "C-O", "radicals_formed": "[CH2]C(=C)C#N + [O]C=CO", "enthalpy_of_homolysis_kcal_per_mol": 38.0}

C=Cc1ccc(S)nc1

{"bond": "C-C", "radicals_formed": "[CH]=C + Sc1cc[c]cn1", "enthalpy_of_homolysis_kcal_per_mol": 117.5}
{"bond": "C-H", "radicals_formed": "C=Cc1c[c]c(S)nc1 + [H]", "enthalpy_of_homolysis_kcal_per_mol": 113.4}
{"bond": "C-H", "radicals_formed": "C=Cc1[c]cc(S)nc1 + [H]", "enthalpy_of_homolysis_kcal_per_mol": 111.9}
{"bond": "C-H", "radicals_formed": "[CH]=Cc1ccc(S)nc1 + [H]", "enthalpy_of_homolysis_kcal_per_mol": 111.0}
{"bond": "C-H", "radicals_formed": "C=Cc1[c]nc(S)cc1 + [H]", "enthalpy_of_homolysis_kcal_per_mol": 107.2}
{"bond": "C-H", "radicals_formed": "C=[C]c1ccc(S)nc1 + [H]", "enthalpy_of_homolysis_kcal_per_mol": 103.2}
{"bond": "C-S", "radicals_formed": "C=Cc1cc[c]nc1 + [SH]", "enthalpy_of_homolysis_kcal_per_mol": 85.4}
{"bond": "S-H", "radicals_formed": "C=Cc1ccc([S])nc1 + [H]", "enthalpy_of_homolysis_kcal_per_mol": 85.1}

CS(=O)(=O)c1ccnc(C(=O)O)c1

{"bond": "C-H", "radicals_formed": "CS(=O)(=O)c1[c]c(C(=O)O)ncc1 + [H]", "enthalpy_of_homolysis_kcal_per_mol": 116.8}
{"bond": "C-H", "radicals_formed": "CS(=O)(=O)c1[c]cnc(C(=O)O)c1 + [H]", "enthalpy_of_homolysis_kcal_per_mol": 116.1}
{"bond": "O-H", "radicals_formed": "CS(=O)(=O)c1ccnc(C([O])=O)c1 + [H]", "enthalpy_of_homolysis_kcal_per_mol": 112.8}
{"bond": "C-O", "radicals_formed": "CS(=O)(=O)c1ccnc([C]=O)c1 + [OH]", "enthalpy_of_homolysis_kcal_per_mol": 112.5}
{"bond": "C-H", "radicals_formed": "CS(=O)(=O)c1c[c]nc(C(=O)O)c1 + [H]", "enthalpy_of_homolysis_kcal_per_mol": 109.7}
{"bond": "C-H", "radicals_formed": "[CH2]S(=O)(=O)c1ccnc(C(=O)O)c1 + [H]", "enthalpy_of_homolysis_kcal_per_mol": 104.6}
{"bond": "C-C", "radicals_formed": "CS(=O)(=O)c1c[c]ncc1 + O=[C]O", "enthalpy_of_homolysis_kcal_per_mol": 101.4}
{"bond": "C-S", "radicals_formed": "C[S](=O)=O + O=C(O)c1c[c]ccn1", "enthalpy_of_homolysis_kcal_per_mol": 79.0}
{"bond": "C-S", "radicals_formed": "[CH3] + O=C(O)c1cc([S](=O)=O)ccn1", "enthalpy_of_homolysis_kcal_per_mol": 72.8}

COCN=CCOC(C)=O

{"bond": "C-O", "radicals_formed": "COCN=CC[O] + C[C]=O", "enthalpy_of_homolysis_kcal_per_mol": 100.0}
{"bond": "C-H", "radicals_formed": "[CH2]C(=O)OCC=NCOC + [H]", "enthalpy_of_homolysis_kcal_per_mol": 98.8}
{"bond": "C-H", "radicals_formed": "COCN=[C]COC(C)=O + [H]", "enthalpy_of_homolysis_kcal_per_mol": 97.8}
{"bond": "C-H", "radicals_formed": "[CH2]OCN=CCOC(C)=O + [H]", "enthalpy_of_homolysis_kcal_per_mol": 96.2}
{"bond": "C-C", "radicals_formed": "COCN=CCO[C]=O + [CH3]", "enthalpy_of_homolysis_kcal_per_mol": 95.5}
{"bond": "C-C", "radicals_formed": "[CH]=NCOC + [CH2]OC(C)=O", "enthalpy_of_homolysis_kcal_per_mol": 89.3}
{"bond": "C-H", "radicals_formed": "COCN=C[CH]OC(C)=O + [H]", "enthalpy_of_homolysis_kcal_per_mol": 87.8}
{"bond": "C-O", "radicals_formed": "[CH3] + CC(=O)OCC=NC[O]", "enthalpy_of_homolysis_kcal_per_mol": 82.8}
{"bond": "C-H", "radicals_formed": "CO[CH]N=CCOC(C)=O + [H]", "enthalpy_of_homolysis_kcal_per_mol": 78.4}
{"bond": "C-O", "radicals_formed": "[CH2]C=NCOC + CC([O])=O", "enthalpy_of_homolysis_kcal_per_mol": 76.7}
{"bond": "C-O", "radicals_formed": "C[O] + [CH2]N=CCOC(C)=O", "enthalpy_of_homolysis_kcal_per_mol": 76.6}
{"bond": "C-N", "radicals_formed": "[CH2]OC + CC(=O)OCC=[N]", "enthalpy_of_homolysis_kcal_per_mol": 75.6}